Heats of reaction, computed (gas phase, 298.15 K, machine-learned potential, ±3 kJ/mol)

reaction: heat of reaction (kJ/mol) | ΔG (kJ/mol)
CCC1CCC(CN)CC1SC + ClCl = CCC1CC(Cl)C(CN)CC1SC + Cl: -135.0 | -132.8
CCC1CCC(CN)CC1SC + C = CC + CSC1CC(CN)CCC1C: 9.0 | 3.1
CCC1CCC(CN)CC1SC + ClCl = CCC1CCC(Cl)(CN)CC1SC + Cl: -145.0 | -142.7
CCC1CCC(CN)CC1SC + OO = CCC1CCC(CN)CC1S(C)=O + O: -215.6 | -207.1